# Computed tautomeric equilibria (isolated molecules, 298.15 K, ±0.5 kcal/mol)

tautomer A: tautomer B, ΔH (A to B) (kcal/mol), ΔG (A to B) (kcal/mol)
- O=NC(CCl)c1ccc(Cl)cc1: ON=C(CCl)c1ccc(Cl)cc1, -16.1, -15.5